Computed conformers (gas phase, atoms numbered as in the SMILES, hydrogens last, ±0.1 kcal/mol)

**CN(Cc1ccc(N)cc1)C(=O)CBr**

| conformer | shape | relative energy (kcal/mol) |
| --- | --- | --- |
| 1 | C1-N2-C3-C4 -69°; N2-C3-C4-C5 -64°; C6-C7-N8-H22 157°; C1-N2-C11-O12 171°; N2-C11-C13-Br14 78° | 0.00 |
| 2 | C1-N2-C3-C4 -73°; N2-C3-C4-C5 105°; C6-C7-N8-H22 -156°; C1-N2-C11-O12 171°; N2-C11-C13-Br14 78° | 0.02 |
| 3 | C1-N2-C3-C4 76°; N2-C3-C4-C5 68°; C6-C7-N8-H22 26°; C1-N2-C11-O12 -174°; N2-C11-C13-Br14 68° | 0.11 |
| 4 | C1-N2-C3-C4 76°; N2-C3-C4-C5 72°; C6-C7-N8-H22 -27°; C1-N2-C11-O12 -173°; N2-C11-C13-Br14 69° | 0.22 |
| 5 | C1-N2-C3-C4 74°; N2-C3-C4-C5 73°; C6-C7-N8-H22 -27°; C1-N2-C11-O12 -171°; N2-C11-C13-Br14 71° | 0.26 |

**CN(Cc1ccc(N)cc1)C(=O)CC(F)F**

| conformer | shape | relative energy (kcal/mol) |
| --- | --- | --- |
| 1 | C1-N2-C3-C4 -74°; N2-C3-C4-C5 113°; C6-C7-N8-H24 157°; C1-N2-C11-O12 172°; N2-C11-C13-C14 -161° | 0.00 |
| 2 | C1-N2-C3-C4 78°; N2-C3-C4-C5 35°; C6-C7-N8-H24 157°; C1-N2-C11-O12 5°; N2-C11-C13-C14 150° | 0.05 |
| 3 | C1-N2-C3-C4 67°; N2-C3-C4-C5 -106°; C6-C7-N8-H24 -27°; C1-N2-C11-O12 -171°; N2-C11-C13-C14 -172° | 0.09 |
| 4 | C1-N2-C3-C4 78°; N2-C3-C4-C5 -149°; C6-C7-N8-H24 157°; C1-N2-C11-O12 5°; N2-C11-C13-C14 155° | 0.10 |
| 5 | C1-N2-C3-C4 67°; N2-C3-C4-C5 69°; C6-C7-N8-H24 157°; C1-N2-C11-O12 -176°; N2-C11-C13-C14 99° | 0.48 |

**CN(Cc1ccc(N)cc1)C(=O)CP(C)C**

| conformer | shape | relative energy (kcal/mol) |
| --- | --- | --- |
| 1 | C1-N2-C3-C4 79°; N2-C3-C4-C5 79°; C6-C7-N8-H24 26°; C1-N2-C11-O12 -172°; N2-C11-C13-P14 -98° | 0.00 |
| 2 | C1-N2-C3-C4 81°; N2-C3-C4-C5 19°; C6-C7-N8-H24 27°; C1-N2-C11-O12 6°; N2-C11-C13-P14 -82° | 0.47 |
| 3 | C1-N2-C3-C4 69°; N2-C3-C4-C5 -106°; C6-C7-N8-H24 -156°; C1-N2-C11-O12 -169°; N2-C11-C13-P14 95° | 0.95 |
| 4 | C1-N2-C3-C4 53°; N2-C3-C4-C5 65°; C6-C7-N8-H24 156°; C1-N2-C11-O12 -6°; N2-C11-C13-P14 81° | 1.19 |

**CN(Cc1ccc([N+](=O)[O-])cc1)C(=O)CB(O)O**

| conformer | shape | relative energy (kcal/mol) |
| --- | --- | --- |
| 1 | C1-N2-C3-C4 77°; N2-C3-C4-C5 -116°; C6-C7-N8-O9 0°; C1-N2-C13-O14 -173°; N2-C13-C15-B16 163°; hydrogen bond O18-H···O14 1.80 Å | 0.00 |
| 2 | C1-N2-C3-C4 77°; N2-C3-C4-C5 -109°; C6-C7-N8-O9 -179°; C1-N2-C13-O14 -172°; N2-C13-C15-B16 169°; hydrogen bond O18-H···O14 1.80 Å | 0.01 |
| 3 | C1-N2-C3-C4 75°; N2-C3-C4-C5 -115°; C6-C7-N8-O9 180°; C1-N2-C13-O14 -172°; N2-C13-C15-B16 174°; hydrogen bond O18-H···O14 1.80 Å | 3.73 |
| 4 | C1-N2-C3-C4 100°; N2-C3-C4-C5 128°; C6-C7-N8-O9 -178°; C1-N2-C13-O14 -177°; N2-C13-C15-B16 -92° | 9.77 |

**CN(Cc1ccc([N+](=O)[O-])cc1)C(=O)CCCl**

| conformer | shape | relative energy (kcal/mol) |
| --- | --- | --- |
| 1 | C1-N2-C3-C4 78°; N2-C3-C4-C5 72°; C6-C7-N8-O9 1°; C1-N2-C13-O14 -173°; N2-C13-C15-C16 174° | 0.00 |
| 2 | C1-N2-C3-C4 72°; N2-C3-C4-C5 -102°; C6-C7-N8-O9 1°; C1-N2-C13-O14 -168°; N2-C13-C15-C16 178° | 0.03 |
| 3 | C1-N2-C3-C4 67°; N2-C3-C4-C5 45°; C6-C7-N8-O9 1°; C1-N2-C13-O14 -172°; N2-C13-C15-C16 -124° | 0.03 |
| 4 | C1-N2-C3-C4 76°; N2-C3-C4-C5 -121°; C6-C7-N8-O9 178°; C1-N2-C13-O14 -174°; N2-C13-C15-C16 175° | 0.05 |
| 5 | C1-N2-C3-C4 -77°; N2-C3-C4-C5 -70°; C6-C7-N8-O9 -1°; C1-N2-C13-O14 170°; N2-C13-C15-C16 -157° | 0.75 |

**CN(Cc1ccccc1)C(=O)CBr**

| conformer | shape | relative energy (kcal/mol) |
| --- | --- | --- |
| 1 | C1-N2-C3-C4 -71°; N2-C3-C4-C5 -70°; C1-N2-C10-O11 170°; N2-C10-C12-Br13 78° | 0.00 |
| 2 | C1-N2-C3-C4 75°; N2-C3-C4-C5 71°; C1-N2-C10-O11 -173°; N2-C10-C12-Br13 70° | 0.19 |
| 3 | C1-N2-C3-C4 74°; N2-C3-C4-C5 -118°; C1-N2-C10-O11 -175°; N2-C10-C12-Br13 68° | 0.20 |
| 4 | C1-N2-C3-C4 82°; N2-C3-C4-C5 12°; C1-N2-C10-O11 2°; N2-C10-C12-Br13 -77° | 0.32 |